**Electron affinities of radicals (computed, gas phase, 298.15 K, ±1.9 kJ/mol)**

radical: anion, electron affinity (kJ/mol)
[NH]CCCCCCCl: [NH-]CCCCCCCl, 107